**Enthalpies of homolysis of COC(=O)c1cccnc1C(C)(C)C (calculated, isolated molecules, 298.15 K, machine-learned potential, ±0.03 eV)**

bond: radicals formed, enthalpy of homolysis (eV)
C-C: COC(=O)c1cccnc1[C](C)C + methyl radical ([CH3]), 3.220
C-O: methyl radical ([CH3]) + CC(C)(C)c1ncccc1C([O])=O, 3.751
C-C: COC(=O)c1[c]nccc1 + tert-butyl radical (C[C](C)C), 3.887
C-O: methoxy radical (C[O]) + CC(C)(C)c1ncccc1[C]=O, 4.182
C-C: CO[C]=O + CC(C)(C)c1[c]cccn1, 4.294
C-H: [CH2]OC(=O)c1cccnc1C(C)(C)C + hydrogen atom ([H]), 4.312
C-H: [CH2]C(C)(C)c1ncccc1C(=O)OC + hydrogen atom ([H]), 4.337
C-H: COC(=O)c1cc[c]nc1C(C)(C)C + hydrogen atom ([H]), 4.619
C-H: COC(=O)c1[c]ccnc1C(C)(C)C + hydrogen atom ([H]), 4.872
C-H: COC(=O)c1c[c]cnc1C(C)(C)C + hydrogen atom ([H]), 4.930